**Proton affinities (calculated, gas phase, 298.15 K, machine-learned potential, ±0.5 kcal/mol)**

CC(C)c1ncc(S)cn1:

{"ion_formed": "CC(C)c1ncc(S)c[nH+]1", "atom": "N", "proton_affinity_kcal_per_mol": 219.5}
{"ion_formed": "CC(C)c1ncc([SH2+])cn1", "atom": "S", "proton_affinity_kcal_per_mol": 180.4}

CC(=O)NC1COC(C#N)C1:

{"ion_formed": "CC(=[OH+])NC1COC(C#N)C1", "atom": "O", "proton_affinity_kcal_per_mol": 212.1}
{"ion_formed": "CC(=O)NC1COC(C#[NH+])C1", "atom": "N", "proton_affinity_kcal_per_mol": 199.8}

Cc1cc(C(=O)O)ns1:

{"ion_formed": "Cc1cc(C(O)=[OH+])ns1", "atom": "O", "proton_affinity_kcal_per_mol": 200.5}
{"ion_formed": "Cc1cc(C(=O)[OH2+])ns1", "atom": "O", "proton_affinity_kcal_per_mol": 180.9}

C1CC(C2CSCS2)C1:

{"ion_formed": "C1CC(C2CSC[SH+]2)C1", "atom": "S", "proton_affinity_kcal_per_mol": 201.8}
{"ion_formed": "C1CC(C2C[SH+]CS2)C1", "atom": "S", "proton_affinity_kcal_per_mol": 198.6}

C=Cc1ccnc(SC)n1:

{"ion_formed": "C=Cc1cc[nH+]c(SC)n1", "atom": "N", "proton_affinity_kcal_per_mol": 223.2}
{"ion_formed": "C=Cc1ccnc(SC)[nH+]1", "atom": "N", "proton_affinity_kcal_per_mol": 221.5}
{"ion_formed": "C=Cc1ccnc([SH+]C)n1", "atom": "S", "proton_affinity_kcal_per_mol": 198.2}

C#CCC1C(=O)OCC1N(C)C:

{"ion_formed": "C#CCC1C(=O)OCC1[NH+](C)C", "atom": "N", "proton_affinity_kcal_per_mol": 223.4}
{"ion_formed": "C#CCC1C(=[OH+])OCC1N(C)C", "atom": "O", "proton_affinity_kcal_per_mol": 204.5}
{"ion_formed": "C#CCC1C(=O)[OH+]CC1N(C)C", "atom": "O", "proton_affinity_kcal_per_mol": 185.8}